Electron affinities of radicals (calculated, gas phase, 298.15 K, ±0.5 kcal/mol)

radical	anion	electron affinity (kcal/mol)
C=CCO[CH]C#N	C=CCO[CH-]C#N	29.7
C=CCO[CH]C(=O)OC	C=CCO[CH-]C(=O)OC	32.4